**Calculated bonds broken and formed (gas phase, 298.15 K, bond dissociation enthalpies in kcal/mol, machine-learned potential, ±0.5 kcal/mol)**

COC(C)CS + methane, C → ethane, CC + COCCS
Broken: C-C in COC(C)CS 85.1, C-H in methane, C 104.7
Formed: C-C in ethane, CC 90.0, C-H in COCCS 93.8
ΔH = 189.8 - 183.8 = 6.0 kcal/mol

CC(=O)C1CNCNC1 + hydrogen chloride, Cl → O=C(CCl)C1CNCNC1 + hydrogen, [H][H]
Broken: C-H in CC(=O)C1CNCNC1 96.1, Cl-H in hydrogen chloride, Cl 103.0
Formed: C-Cl in O=C(CCl)C1CNCNC1 75.0, H-H in hydrogen, [H][H] 104.1
ΔH = 199.1 - 179.1 = 20.0 kcal/mol

2-methylsulfinylthiophene, CS(=O)c1cccs1 + water, O → CS(=O)c1ccc(O)s1 + hydrogen, [H][H]
Broken: C-H in 2-methylsulfinylthiophene, CS(=O)c1cccs1 117.2, O-H in water, O 118.6
Formed: C-O in CS(=O)c1ccc(O)s1 110.4, H-H in hydrogen, [H][H] 104.1
ΔH = 235.8 - 214.5 = 21.3 kcal/mol